# Calculated reaction enthalpies from bond strengths (isolated molecules, 298.15 K, bond dissociation enthalpies in kJ/mol, machine-learned potential, ±2 kJ/mol)

c1cc(SCC2CCCC2)ncn1 + ClCl -> ClCSc1ccncn1 + ClC1CCCC1
Broken: C-C in c1cc(SCC2CCCC2)ncn1 338, Cl-Cl in ClCl 242
Formed: C-Cl in ClCSc1ccncn1 315, C-Cl in ClC1CCCC1 349
ΔH = 580 - 664 = -84 kJ/mol

O=C1CC(C(F)(F)F)C(=O)O1 + Br -> O=C1CC(Br)C(=O)O1 + FC(F)F
Broken: C-C in O=C1CC(C(F)(F)F)C(=O)O1 371, Br-H in Br 365
Formed: C-Br in O=C1CC(Br)C(=O)O1 248, C-H in FC(F)F 446
ΔH = 736 - 694 = 42 kJ/mol